# Computed enthalpies of isomers (isolated molecules, 298.15 K)

## C6H11NO3 (±0.8 kJ/mol)

isomer: relative enthalpy (kJ/mol)
COC[N@@]1C[C@@H]1C(=O)OC: 0.0
COC[N@@]1C[C@H]1C(=O)OC: 2.4

## C16H24BN3O3 (±4 kJ/mol)

Cc1cc(B(O)O)c(/C=N/[C@@H]2C[C@H](C(C)C)NCN2)cc1C=O: 0.0
CCO[C@@H]1CN[C@@H](/C=N/c2cccnc2)[C@@]2(B(O)O)CCC[C@H]12: 53.9

## C11H17F2NO (±1 kJ/mol)

C=C[C@@H]1CC[C@@H](C(F)F)C[C@H]1NC(C)=O: 0.0
C=C[C@@H]1CC[C@H](C(F)F)C[C@@H]1NC(C)=O: 3.5
C=C[C@@H]1CC[C@@H](C(F)F)C[C@@H]1NC(C)=O: 4.8
C=C[C@@H]1CC[C@H](C(F)F)C[C@H]1NC(C)=O: 13.1

## C10H10FNO3 (±1 kJ/mol)

CC(=O)O/C(Cc1ccc(F)cc1)=N\O: 0.0
CC(=O)O/C(Cc1ccc(F)cc1)=N/O: 2.5

## C15H19ClN2O2S (±1.3 kJ/mol)

CC(=O)[C@@H]1[C@@H](COc2cnccn2)C[C@@H]2CCSC[C@]21Cl: 0.0
CC(=O)[C@@H]1[C@@H](COc2cnccn2)C[C@H]2CCSC[C@]21Cl: 4.2
CC(=O)[C@@H]1[C@H](COc2cnccn2)C[C@@H]2CCSC[C@@]21Cl: 11.4
CC(=O)[C@@H]1[C@H](COc2cnccn2)C[C@@H]2CCSC[C@]21Cl: 14.5

## C5H10N2O3 (±0.8 kJ/mol)

CN(C)/C=N/OC(=O)CO: 0.0
CN(C)/C=N\OC(=O)CO: 13.7

## C12H12O3 (±1 kJ/mol)

COC(=O)/C=C/c1cccc([C@@H]2CO2)c1: 0.0
COC(=O)/C=C\c1cccc([C@@H]2CO2)c1: 20.1

## C14H22F3NO3S (±1.3 kJ/mol)

COC(=O)[C@@]1(SC)CC[C@H]2[C@@H](CCNC[C@H]2OC(F)(F)F)C1: 0.0
COC(=O)[C@@]1(SC)CC[C@@H]2[C@H](CCNC[C@H]2OC(F)(F)F)C1: 3.1
COC(=O)[C@@]1(SC)CC[C@H]2[C@@H](CCNC[C@@H]2OC(F)(F)F)C1: 3.5
COC(=O)[C@@]1(SC)CC[C@@H]2[C@@H](CCNC[C@H]2OC(F)(F)F)C1: 11.8